Relaxed molecules, computed positions (pm). Atoms in the order of the SMILES, hydrogens last

23
C10H8F4O
O -190.0 -44.0 270.3
C -107.3 -97.1 200.6
C -95.4 -76.1 50.9
C -208.6 13.4 1.5
C -221.6 15.8 -148.3
F -116.0 71.1 -208.9
F -329.4 85.6 -185.7
F -235.2 -107.9 -198.7
C 43.5 -23.9 21.6
C 129.4 -91.9 -64.2
C 256.5 -43.0 -91.9
C 296.1 74.9 -31.7
F 418.4 123.3 -58.2
C 214.2 144.7 55.2
C 87.6 94.2 81.6
H -31.3 -164.6 243.6
H -104.6 -175.2 5.5
H -303.6 -21.5 41.6
H -194.7 115.9 35.3
H 96.2 -183.4 -111.6
H 323.8 -94.4 -159.0
H 249.4 236.2 100.5
H 22.6 147.8 149.6

Bonds of each atom but hydrogen, with their lengths:
O1: C2 120.5
C2: O1 120.5, C3 151.6, H16 110.4
C3: C2 151.6, C4 152.5, C9 151.2, H17 109.4
C4: C3 152.5, C5 150.4, H18 108.9, H19 108.8
C5: C4 150.4, F6 133.7, F7 133.8, F8 134.3
F6: C5 133.7
F7: C5 133.8
F8: C5 134.3
C9: C3 151.2, C10 139.2, C15 139.6
C10: C9 139.2, C11 139.0, H20 108.3
C11: C10 139.0, C12 138.2, H21 108.0
C12: C11 138.2, F13 134.2, C14 138.3
F13: C12 134.2
C14: C12 138.3, C15 138.8, H22 108.0
C15: C9 139.6, C14 138.8, H23 108.3

Double bond: O1=C2
Aromatic bonds: C9:C10, C9:C15, C10:C11, C11:C12, C12:C14, C14:C15

SMILES: O=C[C@@H](CC(F)(F)F)c1ccc(F)cc1

---

32
C13H14N4O
N -239.7 -305.5 376.1
C -178.0 -187.3 335.4
C -50.2 -154.2 381.2
C 14.3 -40.5 334.4
C -48.2 44.3 243.2
N 16.2 161.8 196.8
C 68.8 181.4 70.1
O 135.6 280.0 45.2
N 37.1 83.4 -19.8
C 73.4 77.4 -155.6
C 123.4 185.9 -227.3
C 153.6 171.5 -362.2
C 135.0 50.5 -428.7
N 160.0 39.2 -566.3
C 84.7 -57.5 -356.3
C 54.7 -44.0 -221.5
C -176.5 12.5 199.0
C -240.0 -102.8 243.1
H -340.1 -304.4 369.7
H -209.1 -339.8 465.6
H -0.5 -218.8 452.2
H 114.1 -17.0 368.8
H 59.3 222.3 264.6
H -10.7 2.7 16.4
H 139.0 280.1 -177.4
H 192.0 256.8 -416.7
H 183.8 -54.2 -595.2
H 228.7 104.8 -600.0
H 68.6 -152.6 -405.4
H 16.4 -129.3 -166.8
H -226.5 79.3 130.3
H -339.2 -126.6 206.9

Bonds of each atom but hydrogen, with their lengths:
N1: C2 139.4, H19 100.6, H20 100.6
C2: N1 139.4, C3 139.7, C18 139.7
C3: C2 139.7, C4 138.8, H21 108.1
C4: C3 138.8, C5 139.3, H22 108.1
C5: C4 139.3, N6 141.8, C17 139.4
N6: C5 141.8, C7 138.6, H23 100.6
C7: N6 138.6, O8 121.7, N9 136.7
O8: C7 121.7
N9: C7 136.7, C10 140.7, H24 100.5
C10: N9 140.7, C11 139.3, C16 139.4
C11: C10 139.3, C12 139.0, H25 107.7
C12: C11 139.0, C13 139.3, H26 108.3
C13: C12 139.3, N14 140.3, C15 139.4
N14: C13 140.3, H27 100.6, H28 100.8
C15: C13 139.4, C16 138.8, H29 108.2
C16: C10 139.4, C15 138.8, H30 108.3
C17: C5 139.4, C18 138.8, H31 108.1
C18: C2 139.7, C17 138.8, H32 108.2

Double bond: C7=O8
Aromatic bonds: C2:C3, C2:C18, C3:C4, C4:C5, C5:C17, C10:C11, C10:C16, C11:C12, C12:C13, C13:C15, C15:C16, C17:C18

SMILES: Nc1ccc(NC(=O)Nc2ccc(N)cc2)cc1

---

12
C3H7NS
C 8.9 38.2 -161.4
N -45.5 -66.8 -76.5
C -27.9 -54.9 48.7
C 43.7 57.6 118.5
S -90.9 -178.1 158.3
H 117.0 47.8 -149.8
H -36.0 135.3 -138.9
H -12.4 14.1 -265.0
H -5.8 152.2 96.7
H 146.3 64.6 82.3
H 45.7 43.2 226.3
H -143.2 -253.3 60.8

Bonds of each atom but hydrogen, with their lengths:
C1: N2 145.6, H6 109.1, H7 109.3, H8 108.5
N2: C1 145.6, C3 127.0
C3: N2 127.0, C4 150.5, S5 176.5
C4: C3 150.5, H9 109.0, H10 109.0, H11 108.8
S5: C3 176.5, H12 133.8

Double bond: N2=C3

SMILES: C/N=C(\C)S

---

15
C5H6N2O2
N -55.2 -118.6 302.4
C 0.4 -103.6 202.1
C 60.6 -79.4 71.4
C -13.2 34.2 -1.4
O -152.0 10.9 -6.0
C 16.9 163.6 63.5
N 42.9 265.0 112.5
C 31.8 41.1 -147.6
O 5.6 -79.9 -213.6
H 166.0 -54.7 83.4
H 52.1 -169.0 10.2
H -185.8 -1.0 83.4
H 139.1 58.3 -152.1
H -19.5 125.4 -194.4
H -89.7 -92.6 -214.1

Bonds of each atom but hydrogen, with their lengths:
N1: C2 115.7
C2: N1 115.7, C3 145.9
C3: C2 145.9, C4 153.8, H10 108.9, H11 108.8
C4: C3 153.8, O5 140.8, C6 147.9, C8 153.1
O5: C4 140.8, H12 96.3
C6: C4 147.9, N7 115.6
N7: C6 115.6
C8: C4 153.1, O9 140.3, H13 108.8, H14 109.2
O9: C8 140.3, H15 96.1

Triple bonds: N1#C2, C6#N7

SMILES: N#CC[C@@](O)(C#N)CO

---

23
C9H14
C 161.7 -196.7 26.7
C 70.2 -77.7 30.8
C -55.9 -85.7 -13.7
C -158.7 19.7 -9.5
C -303.7 -22.2 -8.1
C -245.9 40.4 -131.3
C 129.3 45.8 90.0
C 247.5 110.2 22.0
C 114.6 180.1 24.4
H 111.4 -284.3 -13.8
H 250.0 -176.1 -33.7
H 197.3 -221.1 127.1
H -88.4 -180.2 -56.5
H -134.5 108.1 47.2
H -324.2 -128.2 -10.4
H -372.3 36.3 51.3
H -274.8 141.4 -155.7
H -227.1 -23.6 -216.2
H 134.0 46.5 198.4
H 327.2 148.7 83.6
H 278.9 67.8 -72.3
H 59.4 183.9 -68.2
H 103.7 266.9 87.8

Bonds of each atom but hydrogen, with their lengths:
C1: C2 150.2, H10 108.8, H11 108.9, H12 109.3
C2: C1 150.2, C3 134.0, C7 149.2
C3: C2 134.0, C4 147.3, H13 108.7
C4: C3 147.3, C5 150.9, C6 151.2, H14 107.8
C5: C4 150.9, C6 149.8, H15 108.0, H16 108.0
C6: C4 151.2, C5 149.8, H17 107.8, H18 108.0
C7: C2 149.2, C8 150.8, C9 150.2, H19 108.5
C8: C7 150.8, C9 150.2, H20 107.8, H21 108.1
C9: C7 150.2, C8 150.2, H22 107.9, H23 108.0

Double bond: C2=C3

SMILES: C/C(=C/C1CC1)C1CC1

---

18
C6H8O2S2
O -216.4 -63.5 -22.1
C -122.0 -108.5 70.4
O -38.1 -205.7 16.0
S -227.3 -177.1 203.6
C -31.8 4.1 121.7
C 41.4 72.9 10.6
C 155.8 33.7 -53.5
C 193.6 121.6 -158.5
C 106.9 226.1 -173.1
S -20.1 218.1 -58.8
H -169.6 -9.6 -87.1
H -94.6 -276.2 -16.8
H -124.4 -230.4 270.4
H 39.4 -39.1 191.8
H -94.5 74.4 176.1
H 209.5 -56.0 -26.6
H 281.0 108.0 -220.4
H 111.4 307.2 -243.8

Bonds of each atom but hydrogen, with their lengths:
O1: C2 139.6, H11 96.5
C2: O1 139.6, O3 139.5, S4 183.1, C5 153.1
O3: C2 139.5, H12 96.1
S4: C2 183.1, H13 133.8
C5: C2 153.1, C6 149.8, H14 108.9, H15 108.8
C6: C5 149.8, C7 136.9, S10 172.3
C7: C6 136.9, C8 142.1, H16 108.0
C8: C7 142.1, C9 136.6, H17 108.0
C9: C8 136.6, S10 171.0, H18 107.7
S10: C6 172.3, C9 171.0

Aromatic bonds: C6:C7, C6:S10, C7:C8, C8:C9, C9:S10

SMILES: OC(O)(S)Cc1cccs1

---

21
C10H10O
C -96.3 230.9 -72.7
C 24.3 197.8 -118.4
C 86.7 61.5 -106.6
C 232.5 70.3 -64.8
O 291.7 173.0 -43.1
C 14.5 -33.9 -14.7
C 20.4 -15.2 123.5
C -46.3 -101.7 209.3
C -120.2 -207.8 157.8
C -126.7 -227.0 20.3
C -59.4 -140.5 -65.3
H -159.1 159.9 -20.6
H -134.6 330.9 -86.3
H 85.0 271.9 -168.7
H 89.5 15.5 -206.4
H 283.0 -27.4 -55.0
H 76.7 68.1 163.6
H -40.9 -86.2 316.1
H -172.3 -275.1 224.6
H -184.0 -309.1 -20.4
H -64.7 -155.4 -172.4

Bonds of each atom but hydrogen, with their lengths:
C1: C2 133.1, H12 108.2, H13 107.9
C2: C1 133.1, C3 150.4, H14 108.2
C3: C2 150.4, C4 151.9, C6 150.9, H15 109.9
C4: C3 151.9, O5 120.5, H16 110.4
O5: C4 120.5
C6: C3 150.9, C7 139.6, C11 139.2
C7: C6 139.6, C8 138.9, H17 108.2
C8: C7 138.9, C9 139.2, H18 108.1
C9: C8 139.2, C10 139.0, H19 108.2
C10: C9 139.0, C11 139.1, H20 108.1
C11: C6 139.2, C10 139.1, H21 108.3

Double bonds: C1=C2, C4=O5
Aromatic bonds: C6:C7, C6:C11, C7:C8, C8:C9, C9:C10, C10:C11

SMILES: C=C[C@@H](C=O)c1ccccc1

---

20
C6H7F3O3S
C -153.7 -189.4 112.2
S -210.4 -29.4 51.7
C -58.4 65.4 64.3
C -88.2 214.7 53.4
O 35.0 275.7 10.7
C 117.0 183.4 -44.7
O 226.8 207.3 -83.6
C 44.0 48.8 -46.3
O 133.2 -58.4 -20.5
C 164.1 -135.4 -126.5
F 214.1 -66.2 -228.1
F 252.4 -224.8 -87.2
F 56.4 -200.3 -173.4
H -82.2 -234.5 44.3
H -242.2 -252.4 118.5
H -110.4 -179.2 211.5
H -9.8 44.2 159.8
H -117.0 259.4 147.8
H -165.1 234.5 -21.5
H -5.7 36.5 -142.7

Bonds of each atom but hydrogen, with their lengths:
C1: S2 180.2, H14 108.4, H15 108.8, H16 108.8
S2: C1 180.2, C3 179.6
C3: S2 179.6, C4 152.6, C8 151.6, H17 109.2
C4: C3 152.6, O5 144.0, H18 108.3, H19 109.2
O5: C4 144.0, C6 135.3
C6: O5 135.3, O7 118.9, C8 153.1
O7: C6 118.9
C8: C3 151.6, C6 153.1, O9 141.8, H20 109.2
O9: C8 141.8, C10 134.6
C10: O9 134.6, F11 132.7, F12 131.7, F13 134.2
F11: C10 132.7
F12: C10 131.7
F13: C10 134.2

Double bond: C6=O7

SMILES: CS[C@@H]1COC(=O)[C@H]1OC(F)(F)F